**Proton affinities (computed, gas phase, 298.15 K, ±2 kJ/mol)**

O=C(Cc1ccc(Cl)cc1)NO

ion formed: atom | proton affinity (kJ/mol)
ONC(=[OH+])Cc1ccc(Cl)cc1: O | 864

C#Cc1ccccn1

C#Cc1cccc[nH+]1: N | 931